# Conformers, calculated (isolated molecules, atoms numbered as in the SMILES, hydrogens last, ±0.1 kcal/mol)

## CN(C)c1cncc(C=O)c1

conformer  shape                                 relative energy (kcal/mol)
1          C1-N2-C4-C5 166°; C7-C8-C9-O10 -180°  0.00
2          C1-N2-C4-C5 -17°; C7-C8-C9-O10 -1°    1.25

## CN(C)c1cncc(CN)c1

conformer  shape                                                    relative energy (kcal/mol)
1          C1-N2-C4-C5 163°; C7-C8-C9-N10 140°; C8-C9-N10-H22 -65°  0.00
2          C1-N2-C4-C5 -18°; C7-C8-C9-N10 96°; C8-C9-N10-H22 59°    0.48
3          C1-N2-C4-C5 0°; C7-C8-C9-N10 -88°; C8-C9-N10-H22 57°     0.94
4          C1-N2-C4-C5 -19°; C7-C8-C9-N10 43°; C8-C9-N10-H22 -178°  1.08

## CN(C)c1cncc(Cc2ccccc2)c1

conformer  shape                                                     relative energy (kcal/mol)
1          C1-N2-C4-C5 -163°; C7-C8-C9-C10 126°; C8-C9-C10-C11 121°  0.00
2          C1-N2-C4-C5 21°; C7-C8-C9-C10 -136°; C8-C9-C10-C11 -117°  0.01
3          C1-N2-C4-C5 165°; C7-C8-C9-C10 133°; C8-C9-C10-C11 120°   0.04
4          C1-N2-C4-C5 -165°; C7-C8-C9-C10 -156°; C8-C9-C10-C11 75°  0.10
5          C1-N2-C4-C5 21°; C7-C8-C9-C10 111°; C8-C9-C10-C11 -33°    0.31